Geometry, computed (gas phase, Å, at the energy minimum)

21
C9H12
H 1.520 1.483 -1.960
C -0.785 -0.616 0.889
C 0.278 -2.324 -0.329
H -2.982 1.247 3.199
C 0.005 1.435 -0.408
C -1.647 0.074 1.787
H 1.061 -2.846 0.228
C -0.832 -1.924 0.600
C 1.180 2.089 -1.120
H 1.175 0.222 0.905
C -2.351 0.708 2.537
H -1.547 -2.616 1.022
H 0.248 -0.746 -1.801
H -0.050 -2.999 -1.120
H -0.829 1.303 -1.103
C 0.365 0.077 0.180
H 0.910 3.070 -1.506
H 2.023 2.216 -0.440
H -0.355 2.085 0.391
C 0.773 -0.973 -0.870
H 1.840 -0.966 -1.081

Structure: C#CC1=CCC[C@H]1CC

33
C12H14ClN3O2Si
N 1.887 1.657 0.867
Si -0.907 0.479 -2.098
C -0.269 -2.357 4.806
C 1.986 3.062 -1.032
C -0.927 1.434 -3.702
H -0.645 -2.298 5.810
C 0.315 -0.156 0.974
H -0.193 -4.437 4.153
N 1.023 2.402 -1.670
C 0.532 -1.460 2.983
H 3.212 3.233 0.740
C -2.587 0.662 -1.309
H 0.042 1.403 -4.200
H 1.649 0.226 2.451
C 0.501 -2.800 2.778
H 2.423 3.909 -1.544
H -2.772 1.703 -1.041
O 0.055 -1.170 4.224
H 0.530 -1.321 -2.983
H -1.175 -1.694 -3.193
C -0.030 -3.391 3.966
O -0.612 -0.800 0.527
Cl 1.023 -3.610 1.373
H -0.419 -1.917 -1.609
H -3.353 0.372 -2.032
H -1.671 1.001 -4.374
C 2.424 2.693 0.233
H -2.695 0.047 -0.420
C 0.454 1.341 -1.053
N 0.910 -0.405 2.178
H -1.179 2.481 -3.542
C 0.914 0.999 0.230
C -0.444 -1.284 -2.493

Structure: C[Si](C)(C)c1nccnc1C(=O)Nc1occc1Cl

20
C5H8N4O3
C 0.114 0.376 -0.299
H 1.987 1.673 0.951
H -2.914 0.021 -1.764
H 0.143 -3.199 1.389
H 0.042 1.982 -2.385
H -1.550 -2.879 1.792
O 0.879 1.568 -2.123
N -1.097 -0.022 -0.828
C 2.079 1.723 -0.129
C -0.561 -2.434 1.728
N -1.533 -1.138 -0.137
H 0.569 -1.414 2.911
O -1.795 1.654 -2.240
O -0.216 -1.960 3.012
H 2.410 2.710 -0.432
C -1.994 0.604 -1.681
C -0.580 -1.321 0.735
N 0.460 -0.420 0.679
H 2.791 0.969 -0.469
N 0.766 1.508 -0.710

Structure: CN(O)c1nc(CO)nn1C=O